**Calculated enthalpies of isomers (isolated molecules, 298.15 K, ±1 kJ/mol)**

C10H13NS

isomer	relative enthalpy (kJ/mol)
C=C(/C=C/c1cccs1)N(C)C	0.0
C=C(/C=C\c1cccs1)N(C)C	11.1

C10H19N3O

isomer	relative enthalpy (kJ/mol)
CC(=O)N[C@@]12CCNC[C@@H]1CNCC2	0.0
CC(=O)N[C@@]12CCNC[C@H]1CNCC2	2.2